Calculated reaction enthalpies from bond strengths (isolated molecules, 298.15 K, bond dissociation enthalpies in kcal/mol, machine-learned potential, ±0.5 kcal/mol)

CCOc1ncn[nH]1 + N → NCCOc1ncn[nH]1 + [H][H]
Broken: C-H in CCOc1ncn[nH]1 103.0, N-H in N 107.2
Formed: C-N in NCCOc1ncn[nH]1 87.0, H-H in [H][H] 104.1
ΔH = 210.2 - 191.1 = 19.1 kcal/mol

N#CC(N)CC(N)=O + C → CC(N)=O + CC(N)C#N
Broken: C-C in N#CC(N)CC(N)=O 89.3, C-H in C 104.7
Formed: C-C in CC(N)=O 87.7, C-H in CC(N)C#N 103.4
ΔH = 194.0 - 191.1 = 2.9 kcal/mol